Computed geometry (isolated molecules, Å, at the energy minimum):

31
C15H13N3
H -1.78 -2.40 -3.04
C 0.45 2.11 0.60
C -0.30 1.83 1.88
C 0.93 -0.85 -1.61
H 4.02 -1.70 -2.23
H 1.98 0.90 -0.23
H -2.22 3.54 3.87
N 1.00 0.95 -0.03
C -1.86 -0.75 -1.66
N 2.28 -0.84 -1.56
C 2.93 -1.73 -2.28
C 2.30 -2.68 -3.11
C -0.25 0.59 2.51
C 0.93 -2.69 -3.17
C 0.19 -1.76 -2.41
C -1.69 1.48 4.21
H 1.28 2.78 0.84
H 0.32 -0.21 2.07
C -1.67 2.68 3.50
C -0.96 0.42 3.70
H -2.25 1.40 5.12
C 0.24 0.12 -0.81
H -0.22 2.66 -0.06
N -1.00 2.86 2.36
C -1.15 0.15 -0.86
H -2.94 -0.70 -1.67
H 2.90 -3.38 -3.68
H -0.95 -0.54 4.21
H -1.69 0.87 -0.26
C -1.22 -1.70 -2.42
H 0.41 -3.40 -3.79

Structure: c1ccc(CNc2cccc3cccnc23)nc1